**Acidities (computed, isolated molecules, 298.15 K, ±0.5 kcal/mol)**

C=CCC(=NO)B(O)O

| ion formed | atom | deprotonation enthalpy (kcal/mol) |
| --- | --- | --- |
| C=CCC(=N[O-])B(O)O | O | 343.4 |
| C=CCC(=NO)B([O-])O | O | 352.2 |

C=CCC(=NO)C(=C)C

| ion formed | atom | deprotonation enthalpy (kcal/mol) |
| --- | --- | --- |
| C=CCC(=N[O-])C(=C)C | O | 352.8 |

C=CCC(=NO)C(=O)OC

| ion formed | atom | deprotonation enthalpy (kcal/mol) |
| --- | --- | --- |
| C=CCC(=N[O-])C(=O)OC | O | 344.8 |